Deprotonation enthalpies, calculated (gas phase, 298.15 K, from a machine-learned potential, ±2 kJ/mol):

**CN1CC(C(N)=O)CC1=O**

ion formed: atom; deprotonation enthalpy (kJ/mol)
CN1CC(C([NH-])=O)CC1=O: N; 1465
CN1CC(C(N)=O)[CH-]C1=O: C; 1518
CN1C[C-](C(N)=O)CC1=O: C; 1522

**CN1CC(C2CC2)CC1=O**

CN1CC(C2CC2)[CH-]C1=O: C; 1563